Calculated enthalpies of homolysis (gas phase, 298.15 K, some bonds left out, ±0.02 eV):

CC(=O)NCOCc1ccccc1:

bond  radicals formed               enthalpy of homolysis (eV)
C-H   CC(=O)NCOCc1[c]cccc1 + [H]    4.914
C-H   CC(=O)NCOCc1c[c]ccc1 + [H]    4.884
N-H   CC(=O)[N]COCc1ccccc1 + [H]    4.772
C-C   [CH2]OCNC(C)=O + [c]1ccccc1   4.453
C-H   [CH2]C(=O)NCOCc1ccccc1 + [H]  4.299
C-N   C[C]=O + [NH]COCc1ccccc1      4.260
C-N   CC([NH])=O + [CH2]OCc1ccccc1  4.254
C-H   CC(=O)N[CH]OCc1ccccc1 + [H]   4.213
C-C   [CH3] + O=[C]NCOCc1ccccc1     3.875
C-H   CC(=O)NCO[CH]c1ccccc1 + [H]   3.821
C-O   [CH2]NC(C)=O + [O]Cc1ccccc1   3.670
C-O   CC(=O)NC[O] + [CH2]c1ccccc1   3.274

CC(=O)OCOCBr:

bond  radicals formed         enthalpy of homolysis (eV)
C-H   CC(=O)O[CH]OCBr + [H]   4.322
C-H   [CH2]C(=O)OCOCBr + [H]  4.285
C-H   CC(=O)OCO[CH]Br + [H]   4.276
C-O   C[C]=O + [O]COCBr       4.147
C-C   [CH3] + O=[C]OCOCBr     4.069
C-O   CC([O])=O + [CH2]OCBr   3.897
C-O   [CH2]OC(C)=O + [O]CBr   3.817
C-O   CC(=O)OC[O] + [CH2]Br   3.674
C-Br  [CH2]OCOC(C)=O + [Br]   2.996

CC(=O)OCOCC#N:

bond  radicals formed          enthalpy of homolysis (eV)
C-C   [CH2]OCOC(C)=O + [C]#N   4.995
C-H   CC(=O)O[CH]OCC#N + [H]   4.356
C-H   [CH2]C(=O)OCOCC#N + [H]  4.303
C-O   C[C]=O + N#CCOC[O]       4.216
C-C   [CH3] + N#CCOCO[C]=O     4.196
C-O   [CH2]OC(C)=O + N#CC[O]   3.976
C-H   CC(=O)OCO[CH]C#N + [H]   3.968
C-O   CC([O])=O + [CH2]OCC#N   3.954
C-O   CC(=O)OC[O] + [CH2]C#N   3.227

CC(=O)OCOCC(C)(C)C:

bond  radicals formed               enthalpy of homolysis (eV)
C-H   [CH2]C(C)(C)COCOC(C)=O + [H]  4.451
C-H   [CH2]C(=O)OCOCC(C)(C)C + [H]  4.273
C-H   CC(=O)O[CH]OCC(C)(C)C + [H]   4.264
C-O   C[C]=O + CC(C)(C)COC[O]       4.201
C-H   CC(=O)OCO[CH]C(C)(C)C + [H]   4.201
C-C   [CH3] + CC(C)(C)COCO[C]=O     4.038
C-O   CC([O])=O + [CH2]OCC(C)(C)C   3.875
C-C   C[C](C)COCOC(C)=O + [CH3]     3.841
C-O   [CH2]OC(C)=O + CC(C)(C)C[O]   3.837
C-O   CC(=O)OC[O] + [CH2]C(C)(C)C   3.740
C-C   [CH2]OCOC(C)=O + C[C](C)C     3.734

CC(=O)OCOCC(C)C:

bond  radicals formed            enthalpy of homolysis (eV)
C-H   [CH2]C(C)COCOC(C)=O + [H]  4.422
C-H   [CH2]C(=O)OCOCC(C)C + [H]  4.276
C-H   CC(=O)O[CH]OCC(C)C + [H]   4.245
C-H   C[C](C)COCOC(C)=O + [H]    4.225
C-H   CC(=O)OCO[CH]C(C)C + [H]   4.195
C-O   C[C]=O + CC(C)COC[O]       4.182
C-C   [CH3] + CC(C)COCO[C]=O     4.018
C-C   C[CH]COCOC(C)=O + [CH3]    3.870
C-O   CC([O])=O + [CH2]OCC(C)C   3.857
C-O   [CH2]OC(C)=O + CC(C)C[O]   3.836
C-C   [CH2]OCOC(C)=O + C[CH]C    3.749
C-O   CC(=O)OC[O] + [CH2]C(C)C   3.693

CC(=O)OCOCC(N)=O:

bond  radicals formed             enthalpy of homolysis (eV)
N-H   CC(=O)OCOCC([NH])=O + [H]   5.037
C-N   CC(=O)OCOC[C]=O + [NH2]     4.359
C-H   CC(=O)O[CH]OCC(N)=O + [H]   4.243
C-H   [CH2]C(=O)OCOCC(N)=O + [H]  4.238
C-O   C[C]=O + NC(=O)COC[O]       4.220
C-C   [CH3] + NC(=O)COCO[C]=O     4.096
C-H   CC(=O)OCO[CH]C(N)=O + [H]   3.930
C-O   CC([O])=O + [CH2]OCC(N)=O   3.898
C-O   [CH2]OC(C)=O + NC(=O)C[O]   3.841
C-C   [CH2]OCOC(C)=O + N[C]=O     3.724
C-O   CC(=O)OC[O] + [CH2]C(N)=O   3.552

CC(=O)OCOCC1CC1:

bond  radicals formed            enthalpy of homolysis (eV)
C-H   CC(=O)OCOCC1[CH]C1 + [H]   4.739
C-H   CC(=O)OCOC[C]1CC1 + [H]    4.667
C-H   [CH2]C(=O)OCOCC1CC1 + [H]  4.287
C-H   CC(=O)O[CH]OCC1CC1 + [H]   4.255
C-C   [CH2]OCOC(C)=O + [CH]1CC1  4.202
C-O   C[C]=O + [O]COCC1CC1       4.186
C-H   CC(=O)OCO[CH]C1CC1 + [H]   4.130
C-C   [CH3] + O=[C]OCOCC1CC1     4.052
C-O   CC([O])=O + [CH2]OCC1CC1   3.869
C-O   [CH2]OC(C)=O + [O]CC1CC1   3.832
C-O   CC(=O)OC[O] + [CH2]C1CC1   3.559